Calculated positions (Å), relaxed molecules. Atoms in the order of the SMILES, hydrogens last

# CC#C[C@@H]1C=C[C@H](CCO)C=C1

atom	x (Å)	y (Å)	z (Å)
C1	1.922	-3.217	-0.358
C2	1.870	-1.818	0.054
C3	1.815	-0.658	0.386
C4	1.595	0.747	0.772
C5	0.480	0.792	1.788
C6	-0.746	1.220	1.495
C7	-1.143	1.768	0.156
C8	-2.185	0.883	-0.560
C9	-1.700	-0.495	-0.991
O10	-1.546	-1.409	0.083
C11	0.048	2.016	-0.718
C12	1.273	1.565	-0.452
H13	0.920	-3.576	-0.589
H14	2.335	-3.839	0.433
H15	2.542	-3.335	-1.244
H16	2.514	1.127	1.225
H17	0.704	0.394	2.770
H18	-1.520	1.170	2.252
H19	-1.641	2.729	0.332
H20	-2.519	1.415	-1.456
H21	-3.057	0.759	0.085
H22	-0.767	-0.408	-1.555
H23	-2.446	-0.935	-1.651
H24	-0.708	-1.219	0.515
H25	-0.124	2.575	-1.630
H26	2.087	1.748	-1.142

# CC/C=C\[SiH3]

atom	x (Å)	y (Å)	z (Å)
C1	-2.011	-0.255	-0.707
C2	-0.906	0.670	-0.201
C3	0.384	0.440	-0.924
C4	1.520	-0.010	-0.372
Si5	1.730	-0.439	1.426
H6	-2.956	-0.041	-0.211
H7	-2.157	-0.132	-1.780
H8	-1.753	-1.297	-0.522
H9	-1.212	1.709	-0.347
H10	-0.770	0.532	0.873
H11	0.361	0.649	-1.990
H12	2.374	-0.136	-1.030
H13	0.726	-1.430	1.865
H14	1.594	0.751	2.292
H15	3.075	-1.012	1.626

# CN(/C=C/CCO)CCF

atom	x (Å)	y (Å)	z (Å)
C1	0.612	-0.866	1.878
N2	-0.228	-1.068	0.718
C3	-0.252	-0.063	-0.230
C4	0.336	1.145	-0.158
C5	0.098	2.207	-1.188
C6	-0.865	3.276	-0.682
O7	-2.139	2.734	-0.384
C8	-0.344	-2.421	0.215
C9	0.887	-2.956	-0.484
F10	1.912	-3.141	0.437
H11	0.494	-1.712	2.551
H12	1.672	-0.771	1.623
H13	0.296	0.040	2.395
H14	-0.849	-0.303	-1.105
H15	0.949	1.404	0.697
H16	1.039	2.687	-1.466
H17	-0.324	1.761	-2.091
H18	-1.028	4.034	-1.445
H19	-0.439	3.769	0.199
H20	-1.987	1.953	0.155
H21	-1.172	-2.451	-0.497
H22	-0.596	-3.082	1.045
H23	0.680	-3.921	-0.946
H24	1.246	-2.254	-1.237